Calculated electron affinities of radicals (gas phase, 298.15 K, machine-learned potential, ±1.5 kJ/mol)

| radical | anion | electron affinity (kJ/mol) |
| --- | --- | --- |
| N=C[O] | N=C[O-] | 277.4 |